# Computed enthalpies of isomers (gas phase, 298.15 K)

## C11H16O3 (±3 kJ/mol)

isomer: ΔH relative to the lowest isomer listed (kJ/mol)
CCC(O)(O)Cc1ccc(OC)cc1: 0
CO[C@@](O)(CO)CCc1ccccc1: 22
CCOCOCc1ccc(OC)cc1: 113
COc1ccc(CC(OC)OC)cc1: 117

## C7H13N (±0.8 kJ/mol)

CC(C)/C=C/C=C/N: 0
CC(C)/C=C/C=C\N: 1
CC(C)/C=C\C=C\N: 4
CC(C)/C=C\C=C/N: 5

## C9H10N2O (±0.9 kJ/mol)

C/N=C(/CC#N)Cc1ccco1: 0
C/N=C(\CC#N)Cc1ccco1: 5

## C11H14N6O (±3 kJ/mol)

CNc1nn(C(C)=O)nc1NCc1cccnc1: 0
NNc1[nH]nnc1/C(CCc1ccccc1)=N/O: 198